Conformers, computed (gas phase, atoms numbered as in the SMILES, hydrogens last, ±0.4 kJ/mol):

**C1CCC[C@@H]2NCS[C@@H]2CC1**

{"conformer": "1", "shape": "differs in other angles", "delta_e_kj_per_mol": 0.0}
{"conformer": "2", "shape": "differs in other angles", "delta_e_kj_per_mol": 7.4}
{"conformer": "3", "shape": "differs in other angles", "delta_e_kj_per_mol": 8.4}
{"conformer": "4", "shape": "differs in other angles", "delta_e_kj_per_mol": 19.3}
{"conformer": "5", "shape": "differs in other angles", "delta_e_kj_per_mol": 23.8}

**CS(=O)(=O)COCC(=O)O**

{"conformer": "1", "shape": "C1-S2-C5-O6 -58°; S2-C5-O6-C7 -72°; C5-O6-C7-C8 108°; O6-C7-C8-O9 8°; C7-C8-O10-H18 -179°", "delta_e_kj_per_mol": 0.0}
{"conformer": "2", "shape": "C1-S2-C5-O6 60°; S2-C5-O6-C7 86°; C5-O6-C7-C8 73°; O6-C7-C8-O9 -9°; C7-C8-O10-H18 178°", "delta_e_kj_per_mol": 0.2}
{"conformer": "3", "shape": "C1-S2-C5-O6 -61°; S2-C5-O6-C7 -77°; C5-O6-C7-C8 109°; O6-C7-C8-O9 -172°; C7-C8-O10-H18 179°", "delta_e_kj_per_mol": 8.2}

**CC(=O)NCC(=S)OCc1ccc(N)cc1**

{"conformer": "1", "shape": "C1-C2-N4-C5 -166°; C2-N4-C5-C6 105°; N4-C5-C6-S7 6°; C5-C6-O8-C9 -179°; C6-O8-C9-C10 -179°", "delta_e_kj_per_mol": 0.0}
{"conformer": "2", "shape": "C1-C2-N4-C5 167°; C2-N4-C5-C6 -116°; N4-C5-C6-S7 -7°; C5-C6-O8-C9 174°; C6-O8-C9-C10 -84°", "delta_e_kj_per_mol": 0.8}
{"conformer": "3", "shape": "C1-C2-N4-C5 167°; C2-N4-C5-C6 -67°; N4-C5-C6-S7 176°; C5-C6-O8-C9 172°; C6-O8-C9-C10 -166°", "delta_e_kj_per_mol": 1.5}
{"conformer": "4", "shape": "C1-C2-N4-C5 168°; C2-N4-C5-C6 -90°; N4-C5-C6-S7 -80°; C5-C6-O8-C9 -164°; C6-O8-C9-C10 78°", "delta_e_kj_per_mol": 3.9}
{"conformer": "5", "shape": "C1-C2-N4-C5 -177°; C2-N4-C5-C6 143°; N4-C5-C6-S7 -152°; C5-C6-O8-C9 180°; C6-O8-C9-C10 177°", "delta_e_kj_per_mol": 8.3}

**C1CC[C@H]2[C@H](C1)CO[C@@H]1CCCS[C@H]21**

{"conformer": "1", "shape": "differs in other angles", "delta_e_kj_per_mol": 0.0}
{"conformer": "2", "shape": "differs in other angles", "delta_e_kj_per_mol": 27.1}
{"conformer": "3", "shape": "differs in other angles", "delta_e_kj_per_mol": 30.8}

**C1CC[C@H]2[C@H](C1)CO[C@@H]1CCCS[C@@H]21**

{"conformer": "1", "shape": "differs in other angles", "delta_e_kj_per_mol": 0.0}
{"conformer": "2", "shape": "differs in other angles", "delta_e_kj_per_mol": 15.0}

**CSC[P@H][C@H]1CO1**

{"conformer": "1", "shape": "C1-S2-C3-P4 -73°; S2-C3-P4-C5 -76°; C3-P4-C5-C6 -129°", "delta_e_kj_per_mol": 0.0}
{"conformer": "2", "shape": "C1-S2-C3-P4 74°; S2-C3-P4-C5 171°; C3-P4-C5-C6 -127°", "delta_e_kj_per_mol": 2.8}
{"conformer": "3", "shape": "C1-S2-C3-P4 169°; S2-C3-P4-C5 -81°; C3-P4-C5-C6 -127°", "delta_e_kj_per_mol": 4.7}
{"conformer": "4", "shape": "C1-S2-C3-P4 -72°; S2-C3-P4-C5 -79°; C3-P4-C5-C6 106°", "delta_e_kj_per_mol": 4.7}
{"conformer": "5", "shape": "C1-S2-C3-P4 -178°; S2-C3-P4-C5 57°; C3-P4-C5-C6 102°", "delta_e_kj_per_mol": 5.4}